Computed geometry (gas phase, Å, at the energy minimum)

**FC(F)c1cccc(-c2ccc(Cl)cc2)c1, C13H9ClF2**

25
C13H9ClF2
C -2.5834 2.4021 -0.7886
H -3.5050 2.8524 -0.4517
H -2.0859 -1.3485 0.6145
H 0.7191 0.8301 -2.0251
H 1.3881 -3.3430 2.1280
C -0.8188 0.7588 -0.5267
H 1.8004 0.3315 -0.0202
H -2.5047 0.9643 0.7889
C -0.4410 -2.4425 1.4443
C -0.2173 -0.3705 0.2132
C -0.1974 1.2770 -1.6653
F 3.6697 -2.8310 1.3166
C -1.9423 2.8979 -1.9157
H -0.2712 2.7358 -3.2458
C 1.1667 -0.4476 0.3791
C -1.0142 -1.3813 0.7554
H 3.5433 -1.0644 2.1985
C -0.7510 2.3425 -2.3621
Cl -2.6380 4.2278 -2.7766
H -1.0693 -3.2240 1.8466
C 0.9374 -2.5134 1.6036
F 3.8687 -0.9292 0.2516
C 1.7393 -1.5125 1.0641
C -2.0179 1.3359 -0.1022
C 3.2247 -1.5482 1.2754

Rotational constants (GHz): 1.257, 0.185, 0.164

**FC(F)c1cccc(C2CCC2)c1, C11H12F2**

25
C11H12F2
C 2.0998 -2.1075 1.6197
H -1.3223 0.1678 -2.9749
C -0.0706 2.0440 -2.6604
C 0.1088 2.2266 -1.1384
C 0.7788 -1.4140 1.4622
H -0.0999 -2.3674 3.1732
C -0.5207 0.5954 -2.3769
H 0.7963 2.1936 -3.2987
H 0.3305 -0.0852 -2.3787
H 1.1181 1.9579 -0.8276
H 1.4055 -0.3307 -0.2694
F 2.3468 -2.3794 2.9281
H -2.3001 -1.2764 2.8512
C -1.4904 -1.0744 2.1647
H -0.1619 3.1794 -0.6892
C -0.8601 1.0347 -0.9297
C -0.2600 -1.6904 2.3473
H -2.6426 0.2843 0.9695
H -1.8845 1.4100 -0.9034
C -1.6815 -0.1948 1.1044
C -0.6506 0.0863 0.2089
H 2.1618 -3.0503 1.0760
C 0.5831 -0.5374 0.4020
H -0.8976 2.6461 -3.0335
F 3.1133 -1.3184 1.1737

Rotational constants (GHz): 1.378, 0.467, 0.372

**FC(F)c1cccc([SiH3])c1, C7H8F2Si**

18
C7H8F2Si
C 0.0236 -0.4732 0.5982
H 0.9749 -3.3019 -1.3616
H -1.1106 -2.7862 -2.4298
H -1.0521 -3.3799 -0.0864
H 0.0619 -1.2129 1.3873
F 0.9766 0.3054 3.0685
H -0.0932 2.2170 -2.1642
H 0.2629 2.8826 0.1927
C -0.1724 -0.8694 -0.7289
C 0.1802 0.8692 0.9274
C 0.1365 1.8417 -0.0671
Si -0.3469 -2.6727 -1.1724
F 1.0842 2.4056 2.4619
H -0.3765 -0.1546 -2.7492
H -0.6113 1.4681 2.8644
C -0.0601 1.4646 -1.3892
C -0.2154 0.1219 -1.7151
C 0.3376 1.2748 2.3637

Rotational constants (GHz): 2.083, 0.670, 0.517